Electron affinities of radicals (computed, gas phase, 298.15 K, ±0.5 kcal/mol)

{"radical": "[O]CC1CCCC(C(F)(F)F)O1", "anion": "[O-]CC1CCCC(C(F)(F)F)O1", "electron_affinity_kcal_per_mol": 54.2}
{"radical": "[O]CC1CCCC(CO)O1", "anion": "[O-]CC1CCCC(CO)O1", "electron_affinity_kcal_per_mol": 49.9}
{"radical": "[O]CC1CCCC(Cc2ccccc2)O1", "anion": "[O-]CC1CCCC(Cc2ccccc2)O1", "electron_affinity_kcal_per_mol": 45.0}
{"radical": "[O]CC1CCCC(Cl)O1", "anion": "[O-]CC1CCCC(Cl)O1", "electron_affinity_kcal_per_mol": 51.1}
{"radical": "[O]CC1CCCC(c2ccccc2)O1", "anion": "[O-]CC1CCCC(c2ccccc2)O1", "electron_affinity_kcal_per_mol": 47.3}
{"radical": "[S]C1CCCC(Br)O1", "anion": "[S-]C1CCCC(Br)O1", "electron_affinity_kcal_per_mol": 58.8}
{"radical": "[S]C1CCCC(Cc2ccccc2)O1", "anion": "[S-]C1CCCC(Cc2ccccc2)O1", "electron_affinity_kcal_per_mol": 56.3}
{"radical": "[S]C1CCCC(Cl)O1", "anion": "[S-]C1CCCC(Cl)O1", "electron_affinity_kcal_per_mol": 58.7}
{"radical": "[S]C1CCCC(S)O1", "anion": "[S-]C1CCCC(S)O1", "electron_affinity_kcal_per_mol": 57.2}
{"radical": "[S]C1CCCC(c2ccccc2)O1", "anion": "[S-]C1CCCC(c2ccccc2)O1", "electron_affinity_kcal_per_mol": 56.1}